A distorted molecule, calculated positions (Å) and forces (eV/Å, ±0.009). Atoms in the order of the SMILES, hydrogens last

# O=C(CCCl)C[C@@H](O)c1ccco1

Energy above the relaxed shape: 4.110 eV

{"atoms": ["O", "C", "C", "C", "Cl", "C", "C", "O", "C", "C", "C", "C", "O", "H", "H", "H", "H", "H", "H", "H", "H", "H", "H", "H"],
 "positions": [[0.205, -1.534, -0.847], [-0.734, -1.086, -0.12], [-1.938, -0.705, -0.988], [-1.772, -1.02, -2.415], [-3.305, -0.398, -3.318], [-0.875, -0.874, 1.24], [0.575, -0.536, 1.82], [1.683, -1.685, 1.724], [1.259, 0.698, 1.209], [2.31, 1.126, 0.698], [2.302, 2.301, -0.042], [0.948, 2.716, 0.249], [0.249, 1.735, 0.871], [-2.8, -1.204, -0.603], [-2.166, 0.445, -1.001], [-1.753, -2.164, -2.655], [-1.057, -0.629, -3.032], [-1.052, -1.89, 1.894], [-1.457, -0.143, 1.541], [0.477, -0.304, 2.915], [1.472, -1.898, 0.648], [3.3, 0.551, 0.841], [3.145, 2.954, -0.27], [0.483, 3.557, -0.108]],
 "forces": [[-0.914, 0.586, 3.385], [-0.167, -0.833, -7.925], [0.252, 2.831, 0.466], [-2.869, -3.813, -1.565], [0.706, -0.449, 0.603], [6.067, -5.35, 4.838], [2.906, -0.114, 1.211], [-4.017, 1.516, -4.133], [-8.813, -0.893, 1.379], [10.394, -2.1, -1.501], [-3.842, 2.689, 1.811], [3.569, -2.596, -1.011], [0.983, -0.165, 0.233], [-0.79, -0.171, 0.278], [0.479, -1.909, 0.789], [-0.17, 2.03, 0.67], [2.166, 1.394, -0.565], [-0.096, 2.249, -1.902], [-3.217, 3.273, 1.04], [0.027, -0.677, -0.935], [1.102, 0.57, 3.859], [-1.775, 0.732, -0.33], [-0.478, -0.475, -0.307], [-1.501, 1.672, -0.387]]}